Acidities of O=C(Cc1ccccc1)NCCl (calculated, isolated molecules, 298.15 K, from a machine-learned potential, ±0.5 kcal/mol)

ion formed: atom; deprotonation enthalpy (kcal/mol)
- O=C(Cc1ccccc1)[N-]CCl: N; 346.1
- O=C([CH-]c1ccccc1)NCCl: C; 350.7